**Computed reaction enthalpies from bond strengths (gas phase, 298.15 K, bond dissociation enthalpies in kJ/mol, machine-learned potential, ±2 kJ/mol)**

COc1cccc(S)c1 + CCl -> C + COc1cc(S)ccc1Cl: ΔH -13.4 kJ/mol
  broken: H-C in COc1cccc(S)c1 474.1, C-Cl in CCl 349.7
  formed: H-C in C 438.0, C-Cl in COc1cc(S)ccc1Cl 399.2